**Computed geometry and vibrations (gas phase, Å, at the energy minimum)**

C=CC[C@H]1C[C@H]1/C=C\c1ccc(C#N)cc1, C15H15N

Harmonic vibrations (cm^-1): 19, 41, 51, 75, 95, 114, 137, 162, 206, 242, 274, 299, 354, 392, 410, 419, 443, 472, 540, 548, 587, 628, 648, 659, 716, 730, 769, 812, 821, 846, 857, 876, 882, 915, 939, 946, 979, 988, 992, 1000, 1023, 1033, 1039, 1066, 1101, 1130, 1142, 1151, 1184, 1197, 1217, 1226, 1234, 1270, 1273, 1307, 1318, 1325, 1343, 1354, 1419, 1434, 1458, 1465, 1487, 1498, 1546, 1598, 1656, 1683, 1694, 2278, 3033, 3077, 3136, 3139, 3146, 3147, 3151, 3166, 3175, 3185, 3198, 3209, 3212, 3231, 3234
Zero-point energy: 160.8 kcal/mol
Entropy at 298.15 K (vibrations below 60 cm^-1 counted as 60): 515.4 J/(mol K)
Rotational constants (GHz): 0.952, 0.250, 0.226

31
C=CC[C@H]1C[C@H]1/C=C\c1ccc(C#N)cc1 C15H15N
H 3.1583 1.9279 -1.3503
C 1.6151 0.8250 -0.3455
H 2.0297 -0.7511 2.6427
N 5.3753 -0.1829 3.3869
H 4.8894 1.4617 0.3492
C -3.0571 -0.3328 -0.4995
H 0.3008 -0.2802 0.9516
C 3.8879 1.0753 0.4684
C 4.5704 0.0394 2.5840
C 2.2743 -0.1794 1.7594
C -0.3871 0.3383 -1.7909
C -1.6696 -1.8720 -2.0969
H 0.1832 -1.5692 -0.9336
H -4.0376 -0.8028 -0.4016
H -1.4470 -2.9170 -2.2479
H -1.9505 -2.1351 0.0693
H -3.1005 0.3159 -1.3776
C 0.6191 1.1276 -1.3818
C -0.6653 -1.0374 -1.3402
H -2.1762 -1.3880 -2.9211
C 2.9129 1.3325 -0.4812
H -3.2805 1.1349 2.6585
C -2.7668 0.4904 0.7183
H -1.0382 0.7339 -2.5625
C 1.3084 0.0786 0.7990
C -2.0064 -1.3958 -0.7197
C 3.5707 0.3105 1.5928
C -3.5422 0.5325 1.8007
H -1.8488 1.0692 0.6961
H -4.4638 -0.0331 1.8517
H 0.7421 2.0830 -1.8783

C=CC[C@H]1C[C@@H]1/C=C/c1ccc(C#N)cc1, C15H15N

Harmonic vibrations (cm^-1): 16, 28, 47, 66, 90, 105, 136, 149, 167, 238, 256, 290, 323, 363, 406, 414, 452, 462, 489, 526, 555, 558, 644, 657, 729, 738, 793, 827, 847, 847, 869, 873, 904, 932, 938, 951, 970, 977, 986, 988, 1020, 1037, 1057, 1077, 1106, 1118, 1129, 1184, 1192, 1197, 1220, 1227, 1244, 1261, 1292, 1308, 1316, 1326, 1331, 1345, 1379, 1436, 1451, 1460, 1485, 1503, 1548, 1603, 1656, 1694, 1700, 2278, 3018, 3070, 3139, 3140, 3140, 3145, 3148, 3152, 3156, 3184, 3194, 3209, 3211, 3232, 3236
Zero-point energy: 160.3 kcal/mol
Entropy at 298.15 K (vibrations below 60 cm^-1 counted as 60): 524.9 J/(mol K)
Rotational constants (GHz): 1.422, 0.163, 0.156

31
C=CC[C@H]1C[C@@H]1/C=C/c1ccc(C#N)cc1 C15H15N
C -2.3695 -3.2195 2.1356
H 2.2138 2.5242 1.1974
H 0.6358 2.3190 -1.5594
H 1.1912 0.5383 -3.2097
C 0.1171 -1.1487 0.2386
C 2.3855 3.2691 0.4272
H -2.4057 -3.7955 3.0486
C 2.7010 2.7452 -0.9400
C 2.2818 4.5614 0.7324
C 1.6066 1.8486 -1.4644
H 2.9530 0.6561 -2.7556
C -1.1397 -1.8183 0.5786
C 0.2971 -0.2471 -0.7361
C -3.4565 -2.3841 0.1462
N -5.6931 -4.3280 2.0228
C 1.9232 0.7730 -2.4510
H 2.8654 3.5793 -1.6251
C -1.2040 -2.5729 1.7549
H -0.3254 -2.6469 2.3815
H 3.6304 2.1683 -0.9091
C -2.2871 -1.7436 -0.2223
C -3.5044 -3.1255 1.3307
H 2.0400 4.8871 1.7334
H 0.9675 -1.4103 0.8600
C 1.5802 0.4027 -1.0226
H -0.5377 0.0535 -1.3620
H -2.2654 -1.1879 -1.1486
H -4.3355 -2.3218 -0.4788
C -4.7145 -3.7906 1.7136
H 2.4396 5.3273 -0.0160
H 2.4093 0.0878 -0.4010

C=CC[C@H]1C[C@H]1/C=C/c1ccc(Cl)cc1, C14H15Cl

Harmonic vibrations (cm^-1): 26, 36, 47, 86, 93, 113, 152, 189, 219, 261, 286, 345, 366, 381, 416, 423, 452, 492, 517, 567, 633, 642, 702, 720, 804, 807, 833, 838, 842, 873, 890, 907, 937, 963, 965, 981, 984, 995, 1023, 1032, 1037, 1066, 1096, 1114, 1122, 1124, 1137, 1198, 1199, 1224, 1234, 1269, 1294, 1308, 1321, 1329, 1338, 1347, 1404, 1428, 1437, 1460, 1483, 1500, 1530, 1612, 1642, 1691, 1702, 3028, 3084, 3134, 3142, 3143, 3144, 3150, 3153, 3159, 3179, 3189, 3211, 3212, 3230, 3233
Zero-point energy: 155.6 kcal/mol
Entropy at 298.15 K (vibrations below 60 cm^-1 counted as 60): 507.3 J/(mol K)
Rotational constants (GHz): 1.223, 0.218, 0.195

30
C=CC[C@H]1C[C@H]1/C=C/c1ccc(Cl)cc1 C14H15Cl
H 2.2106 3.0268 -1.5559
H -3.3327 -1.1973 2.4622
H 2.3245 1.3015 -3.3667
H 2.2716 -0.0086 -2.1060
H 0.1721 2.2224 -2.5691
H -1.0785 1.2342 -0.6356
C -0.2848 0.6821 -1.1278
H 3.3852 1.7259 0.2473
C 0.7754 1.9398 2.0779
C 1.9878 0.9951 -2.3882
C -1.8929 -0.8657 0.8997
H 0.5989 0.8739 2.1514
H -2.0433 -4.6860 0.3546
C -0.2146 -0.6437 -0.9593
C 1.5858 2.4390 1.1454
H -0.5558 -3.2877 -1.0435
H 2.0711 0.5596 0.2804
H 0.5472 -1.2028 -1.4920
H 0.2733 2.5793 2.7896
Cl -3.8175 -3.9918 2.4616
C -1.1047 -1.4382 -0.1059
C 1.9399 2.0136 -1.2874
C -2.7298 -1.6439 1.6855
C 2.3046 1.6132 0.1223
C -1.9987 -3.6169 0.4994
H -1.8394 0.1980 1.0859
C -2.7791 -3.0171 1.4767
C 0.6541 1.5058 -1.9165
C -1.1661 -2.8236 -0.2799
H 1.7358 3.5129 1.0939

C=CC[C@H]1C[C@@H]1/C=C/c1ccc(Cl)cc1, C14H15Cl

Harmonic vibrations (cm^-1): 24, 34, 42, 58, 84, 103, 144, 173, 217, 248, 277, 324, 365, 369, 414, 421, 447, 453, 517, 527, 637, 643, 688, 721, 813, 825, 836, 859, 864, 869, 892, 920, 935, 944, 962, 979, 982, 1000, 1024, 1032, 1053, 1071, 1076, 1111, 1120, 1123, 1190, 1198, 1199, 1220, 1240, 1257, 1285, 1304, 1314, 1325, 1330, 1340, 1379, 1430, 1447, 1461, 1485, 1505, 1532, 1613, 1643, 1694, 1704, 3022, 3069, 3134, 3137, 3139, 3143, 3146, 3149, 3157, 3178, 3189, 3211, 3212, 3229, 3234
Zero-point energy: 155.3 kcal/mol
Entropy at 298.15 K (vibrations below 60 cm^-1 counted as 60): 515.7 J/(mol K)
Rotational constants (GHz): 2.506, 0.134, 0.132

30
C=CC[C@H]1C[C@@H]1/C=C/c1ccc(Cl)cc1 C14H15Cl
C 0.2976 -3.7863 -0.7651
C -0.6375 -2.2560 -2.3560
C -1.1338 -3.3194 -3.0948
H -0.2016 5.9756 2.9984
H -1.1991 1.9474 0.7102
C 0.7595 0.9728 0.4450
C -0.1915 -4.8627 -1.4945
C 0.2087 -0.0916 -0.4035
C 0.0781 2.5493 2.4014
H -0.7946 -1.2499 -2.7191
C -0.4800 3.9253 2.5948
H 1.6563 2.9984 0.1908
C 0.2504 5.0014 2.8810
H 1.3229 4.9316 3.0102
H 1.3613 -1.6483 0.3720
H -0.0190 -5.8783 -1.1701
C 0.0777 -2.4675 -1.1716
H -1.6804 -3.1497 -4.0106
H -0.3768 1.8607 3.1188
H 1.1521 2.5605 2.6018
H -1.5527 4.0318 2.4704
H 1.5761 0.6758 1.0910
H 0.4247 2.5593 -1.0794
Cl -1.5157 -5.9494 -3.5830
C -0.9086 -4.6189 -2.6560
C 0.6019 -1.3708 -0.3520
H -0.5762 0.2057 -1.0930
C -0.1594 2.0339 1.0016
H 0.8554 -3.9730 0.1433
C 0.8042 2.3923 -0.0820